**Bonds broken and formed (computed, isolated molecules, 298.15 K, bond dissociation enthalpies in kJ/mol, from a machine-learned potential, ±2 kJ/mol)**

CS(=O)(=O)OC1CCCC1CN + ClCl (chlorine) -> CS(=O)(=O)OC1CCCC1Cl + NCCl; broken C-C in CS(=O)(=O)OC1CCCC1CN 341, Cl-Cl in ClCl (chlorine) 242; formed C-Cl in CS(=O)(=O)OC1CCCC1Cl 346, C-Cl in NCCl 343; ΔH 583 - 689 = -106 kJ/mol

C=CC(CN)CCC(C)=O + F (hydrogen fluoride) -> C=CC(F)CCC(C)=O + CN (methylamine); broken C-C in C=CC(CN)CCC(C)=O 285, F-H in F (hydrogen fluoride) 570; formed C-F in C=CC(F)CCC(C)=O 422, C-H in CN (methylamine) 388; ΔH 855 - 810 = 45 kJ/mol